Computed electron affinities of radicals (isolated molecules, 298.15 K, machine-learned potential, ±0.6 kcal/mol)

| radical | anion | electron affinity (kcal/mol) |
| --- | --- | --- |
| [O]C(=O)N(Cc1ccccc1)[N+](=O)[O-] | O=C([O-])N(Cc1ccccc1)[N+](=O)[O-] | 100.9 |